Conformers (computed, gas phase, atoms numbered as in the SMILES, hydrogens last, from a machine-learned potential, ±0.004 eV):

CC(=O)N[C@@H]1C[C@]2(N)CC[C@]12COc1cc(C#N)cc(CCO)n1:

conformer: shape | ΔE (eV)
1: C1-C2-N4-C5 -177°; C2-N4-C5-C6 -114°; C6-C7-N8-H32 168°; C10-C11-C12-O13 -119°; C11-C12-O13-C14 65°; hydrogen bond N4-H···O23 2.15 Å | 0.000
2: C1-C2-N4-C5 -178°; C2-N4-C5-C6 175°; C6-C7-N8-H32 166°; C10-C11-C12-O13 53°; C11-C12-O13-C14 180° | 0.105
3: C1-C2-N4-C5 177°; C2-N4-C5-C6 176°; C6-C7-N8-H32 172°; C10-C11-C12-O13 169°; C11-C12-O13-C14 176° | 0.112
4: C1-C2-N4-C5 180°; C2-N4-C5-C6 178°; C6-C7-N8-H32 -67°; C10-C11-C12-O13 55°; C11-C12-O13-C14 -177° | 0.137
5: C1-C2-N4-C5 -179°; C2-N4-C5-C6 178°; C6-C7-N8-H32 165°; C10-C11-C12-O13 56°; C11-C12-O13-C14 -178° | 0.155

CC(=O)c1cnc(CN)nc1:

1: C1-C2-C4-C5 0°; N6-C7-C8-N9 151°; C7-C8-N9-H18 -66° | 0.000
2: C1-C2-C4-C5 -179°; N6-C7-C8-N9 -173°; C7-C8-N9-H18 -52° | 0.000
3: C1-C2-C4-C5 179°; N6-C7-C8-N9 154°; C7-C8-N9-H18 166° | 0.026

O=Cc1ccc2c(S)c[nH]c2c1:

1: O1-C2-C3-C4 180°; C6-C7-S8-H16 78° | 0.000
2: O1-C2-C3-C4 -180°; C6-C7-S8-H16 -177° | 0.104

19
O=Cc1ccc2c(S)c[nH]c2c1 conformer 1, 0.000 eV
O -0.8794 -3.3649 -2.2104
C -1.3075 -2.2325 -2.1675
C -0.7889 -1.1758 -1.2793
C -1.3737 0.1045 -1.3280
C -0.9286 1.1274 -0.5130
C 0.1249 0.8611 0.3686
C 0.8228 1.6509 1.3407
S 0.5947 3.3517 1.6982
C 1.7778 0.8410 1.8988
N 1.7118 -0.4064 1.3364
C 0.7044 -0.4293 0.3987
C 0.2613 -1.4613 -0.4155
H -2.1443 -1.9233 -2.8191
H -2.1861 0.2776 -2.0221
H -1.3716 2.1126 -0.5511
H -0.5154 3.2262 2.4378
H 2.5023 1.0740 2.6596
H 2.3053 -1.1796 1.5696
H 0.6905 -2.4540 -0.4023

19
O=Cc1ccc2c(S)c[nH]c2c1 conformer 2, 0.104 eV
O -3.6100 -0.4459 -2.0117
C -2.4595 -0.7230 -2.2702
C -1.3149 -0.4617 -1.3781
C -0.0231 -0.8322 -1.8008
C 1.0815 -0.6102 -1.0025
C 0.8883 -0.0036 0.2453
C 1.7744 0.3725 1.3047
S 3.5085 0.1241 1.2442
C 1.0058 0.9341 2.2878
N -0.3168 0.9248 1.9000
C -0.4175 0.3612 0.6543
C -1.5303 0.1396 -0.1447
H -2.2001 -1.2062 -3.2292
H 0.0930 -1.2981 -2.7709
H 2.0712 -0.8968 -1.3304
H 3.7645 0.5755 2.4755
H 1.2987 1.3436 3.2387
H -1.0792 1.2906 2.4369
H -2.5345 0.4116 0.1509